## Acidities, calculated (gas phase, 298.15 K, ±2 kJ/mol)

### N=C(O)CCc1ccccc1

ion formed,atom,deprotonation enthalpy (kJ/mol)
N=C([O-])CCc1ccccc1,O,1460.8

### COC1CCN(SC)C(=O)C1

ion formed,atom,deprotonation enthalpy (kJ/mol)
COC1[CH-]C(=O)N(SC)CC1,C,1512.5

### O=C1OC(O)CC1Cl

ion formed,atom,deprotonation enthalpy (kJ/mol)
O=C1OC(O)C[C-]1Cl,C,1481.0

### CCc1ncc(OC(C)=O)cn1

ion formed,atom,deprotonation enthalpy (kJ/mol)
[CH2-]C(=O)Oc1cnc(CC)nc1,C,1485.6

### O=C(O)C1CSCS1

ion formed,atom,deprotonation enthalpy (kJ/mol)
O=C([O-])C1CSCS1,O,1396.5
O=C(O)[C-]1CSCS1,C,1456.1